Conformers, calculated (gas phase, atoms numbered as in the SMILES, hydrogens last, from a machine-learned potential, ±0.004 eV)

NCCCCCCCl:

conformer	shape	energy above the lowest (eV)
1	H9-N1-C2-C3 -175°; N1-C2-C3-C4 63°; C2-C3-C4-C5 179°; C3-C4-C5-C6 178°; C4-C5-C6-C7 177°	0.000
2	H9-N1-C2-C3 54°; N1-C2-C3-C4 56°; C2-C3-C4-C5 61°; C3-C4-C5-C6 178°; C4-C5-C6-C7 55°	0.002
3	H9-N1-C2-C3 -180°; N1-C2-C3-C4 179°; C2-C3-C4-C5 179°; C3-C4-C5-C6 174°; C4-C5-C6-C7 58°	0.003
4	H9-N1-C2-C3 170°; N1-C2-C3-C4 64°; C2-C3-C4-C5 177°; C3-C4-C5-C6 59°; C4-C5-C6-C7 53°	0.003
5	H9-N1-C2-C3 -66°; N1-C2-C3-C4 -62°; C2-C3-C4-C5 -179°; C3-C4-C5-C6 178°; C4-C5-C6-C7 62°	0.004

C#CCC/C(=N/Cc1ccc(OC)cc1)OC:

conformer	shape	energy above the lowest (eV)
1	C2-C3-C4-C5 -180°; C3-C4-C5-N6 0°; C5-N6-C7-C8 -83°; N6-C7-C8-C9 -72°; C10-C11-O12-C13 -1°	0.000
2	C2-C3-C4-C5 179°; C3-C4-C5-N6 -1°; C5-N6-C7-C8 -83°; N6-C7-C8-C9 -62°; C10-C11-O12-C13 -179°	0.001
3	C2-C3-C4-C5 -179°; C3-C4-C5-N6 0°; C5-N6-C7-C8 -80°; N6-C7-C8-C9 117°; C10-C11-O12-C13 1°	0.001
4	C2-C3-C4-C5 -180°; C3-C4-C5-N6 1°; C5-N6-C7-C8 -180°; N6-C7-C8-C9 -93°; C10-C11-O12-C13 180°	0.031
5	C2-C3-C4-C5 -71°; C3-C4-C5-N6 -14°; C5-N6-C7-C8 -80°; N6-C7-C8-C9 129°; C10-C11-O12-C13 179°	0.048

CC(C)(C)[C@H]1CO[C@H](ON=O)C1:

conformer	shape	energy above the lowest (eV)
1	C1-C2-C5-C6 177°; O7-C8-O9-N10 85°; C8-O9-N10-O11 -175°	0.000
2	C1-C2-C5-C6 -57°; O7-C8-O9-N10 -77°; C8-O9-N10-O11 178°	0.097

CC(C)(C)[C@H]1CO[C@@H](ON=O)C1:

conformer	shape	energy above the lowest (eV)
1	C1-C2-C5-C6 57°; O7-C8-O9-N10 -84°; C8-O9-N10-O11 175°	0.000
2	C1-C2-C5-C6 179°; O7-C8-O9-N10 65°; C8-O9-N10-O11 -177°	0.108
3	C1-C2-C5-C6 -57°; O7-C8-O9-N10 -87°; C8-O9-N10-O11 176°	0.113

C#CCS(=O)(=O)NCN(C)C:

conformer	shape	energy above the lowest (eV)
1	C2-C3-S4-O5 60°; C3-S4-N7-C8 -72°; S4-N7-C8-N9 -120°; N7-C8-N9-C10 64°	0.000
2	C2-C3-S4-O5 166°; C3-S4-N7-C8 62°; S4-N7-C8-N9 157°; N7-C8-N9-C10 166°	0.039
3	C2-C3-S4-O5 58°; C3-S4-N7-C8 105°; S4-N7-C8-N9 -169°; N7-C8-N9-C10 73°	0.058
4	C2-C3-S4-O5 56°; C3-S4-N7-C8 -92°; S4-N7-C8-N9 134°; N7-C8-N9-C10 -70°	0.063

OCc1cccc(/C=C\Oc2ccccc2)c1:

conformer	shape	energy above the lowest (eV)
1	H18-O1-C2-C3 -55°; O1-C2-C3-C4 -49°; C6-C7-C8-C9 -178°; C8-C9-O10-C11 156°; C9-O10-C11-C12 151°	0.000
2	H18-O1-C2-C3 -55°; O1-C2-C3-C4 -48°; C6-C7-C8-C9 179°; C8-C9-O10-C11 -158°; C9-O10-C11-C12 32°	0.000
3	H18-O1-C2-C3 54°; O1-C2-C3-C4 76°; C6-C7-C8-C9 -149°; C8-C9-O10-C11 51°; C9-O10-C11-C12 -160°	0.020
4	H18-O1-C2-C3 -179°; O1-C2-C3-C4 179°; C6-C7-C8-C9 -4°; C8-C9-O10-C11 -155°; C9-O10-C11-C12 -153°	0.049